Enthalpies of isomers, computed (gas phase, 298.15 K)

C10H17NS (±0.9 kJ/mol)

isomer: enthalpy above the lowest of these (kJ/mol)
C=C[C@H](S/C=C/N(C)C)C1CC1: 0
C=C[C@H](S/C=C\N(C)C)C1CC1: 12

C5H11FO3 (±0.8 kJ/mol)

OCCC[C@H](O)[C@@H](O)F: 0
OCCC[C@H](O)[C@H](O)F: 4

C11H14F3N4O2PS2Si (±1.4 kJ/mol)

C[Si](C)(C)NC(=O)C[P@](CC(F)(F)F)[C@@]1(C#N)Oc2snnc2S1: 0
C[Si](C)(C)NC(=O)C[P@](CC(F)(F)F)[C@]1(C#N)Oc2snnc2S1: 0

C5H7ClO3 (±1.7 kJ/mol)

O=C(O)C/C=C(\O)CCl: 0
O=C(Cl)CC(=O)CCO: 27
CC(=O)O[C@H]1O[C@H]1CCl: 97

C15H10N4O2 (±4 kJ/mol)

O=Cc1cc2cccc(C(=O)Nc3ccncn3)c2cn1: 0
O[C@H](c1ccc2nonc2c1)c1cccc2cncnc12: 266
O=[N+]([O-])c1ccc(/C=N/c2ccnc3ccccc23)nc1: 328

C15H18O (±1.1 kJ/mol)

C=C[C@H](C=O)C[C@@H](C=C)c1ccc(C)cc1: 0
C=C[C@H](C=O)C[C@H](C=C)c1ccc(C)cc1: 2